Enthalpies of homolysis of O=C1C=C(CO)C(=O)O1 (computed, isolated molecules, 298.15 K, from a machine-learned potential, ±0.02 eV)

| bond | radicals formed | enthalpy of homolysis (eV) |
| --- | --- | --- |
| C-C | O=C1[C]=CC(=O)O1 + [CH2]O | 4.683 |
| C-O | [CH2]C1=CC(=O)OC1=O + [OH] | 3.412 |
| C-H | O=C1[C]=C(CO)C(=O)O1 + [H] | 5.173 |
| C-H | O=C1C=C([CH]O)C(=O)O1 + [H] | 3.342 |
| O-H | [O]CC1=CC(=O)OC1=O + [H] | 4.629 |